Computed effects of one substituent (gas phase, 298.15 K, ±0.5 kcal/mol)

Bond dissociation enthalpy

substituent: molecule; product; bond dissociation enthalpy (kcal/mol)
- hydroxymethyl: OCc1ccnc(S)c1; OCc1[c]c(S)ncc1 + [H]; 113.5
- mercapto: Sc1ccnc(S)c1; Sc1[c]c(S)ncc1 + [H]; 113.7
- hydroxy: Oc1ccnc(S)c1; Oc1[c]c(S)ncc1 + [H]; 114.2
- cyano: N#Cc1ccnc(S)c1; N#Cc1[c]c(S)ncc1 + [H]; 115.3
- nitro: O=[N+]([O-])c1ccnc(S)c1; O=[N+]([O-])c1[c]c(S)ncc1 + [H]; 116.5

- vinyl: C=Cc1cocc1SC; C=Cc1[c]occ1SC + [H]; 119.3
- phenyl: CSc1cocc1-c1ccccc1; CSc1co[c]c1-c1ccccc1 + [H]; 119.3
- trifluoromethyl: CSc1cocc1C(F)(F)F; CSc1co[c]c1C(F)(F)F + [H]; 120.6
- acetoxy: CSc1cocc1OC(C)=O; CSc1co[c]c1OC(C)=O + [H]; 120.8
- methylsulfonyl: CSc1cocc1S(C)(=O)=O; CSc1co[c]c1S(C)(=O)=O + [H]; 121.5

Proton affinity

substituent: molecule; product; proton affinity (kcal/mol)
- chloro: N#CC(N)(CCl)CCl; N#CC([NH3+])(CCl)CCl; 201.2
- H: CC(N)(C#N)CCl; CC([NH3+])(C#N)CCl; 202.4
- ethyl: CCCC(N)(C#N)CCl; CCCC([NH3+])(C#N)CCl; 205.4
- cyclopropyl: N#CC(N)(CCl)CC1CC1; N#CC([NH3+])(CCl)CC1CC1; 207.4
- methoxycarbonyl: COC(=O)CC(N)(C#N)CCl; COC(=O)CC([NH3+])(C#N)CCl; 213.8